Enthalpies of homolysis (computed, gas phase, 298.15 K, some bonds left out, ±2 kJ/mol):

**O=C(O)CC1C=CC=CC1=O**

bond: radicals formed | enthalpy of homolysis (kJ/mol)
- C-C: [CH2]C(=O)O + O=C1[CH]C=CC=C1 | 231
- C-H: O=C(O)C[C]1C=CC=CC1=O + hydrogen atom, [H] | 280
- C-C: O=[C]O + [CH2]C1C=CC=CC1=O | 393
- C-H: O=C(O)[CH]C1C=CC=CC1=O + hydrogen atom, [H] | 401
- C-O: O=[C]CC1C=CC=CC1=O + hydroxyl radical, [OH] | 458
- C-H: O=C(O)CC1C=C[C]=CC1=O + hydrogen atom, [H] | 461
- C-H: O=C(O)CC1[C]=CC=CC1=O + hydrogen atom, [H] | 461
- O-H: [O]C(=O)CC1C=CC=CC1=O + hydrogen atom, [H] | 462
- C-H: O=C(O)CC1C=[C]C=CC1=O + hydrogen atom, [H] | 470
- C-H: O=C(O)CC1C=CC=[C]C1=O + hydrogen atom, [H] | 477

**COCC(O)CCl**

- C-C: [CH2]OC + O[CH]CCl | 349
- C-O: methyl radical, [CH3] + [O]CC(O)CCl | 354
- C-Cl: [CH2]C(O)COC + chlorine atom, [Cl] | 357
- C-C: COC[CH]O + [CH2]Cl | 359
- C-O: methoxy radical, C[O] + [CH2]C(O)CCl | 363
- C-H: COC[C](O)CCl + hydrogen atom, [H] | 398
- C-O: COC[CH]CCl + hydroxyl radical, [OH] | 403
- C-H: CO[CH]C(O)CCl + hydrogen atom, [H] | 405
- C-H: [CH2]OCC(O)CCl + hydrogen atom, [H] | 406
- C-H: COCC(O)[CH]Cl + hydrogen atom, [H] | 415
- O-H: COCC([O])CCl + hydrogen atom, [H] | 448

**NCc1ccnnc1**

- C-N: amino radical, [NH2] + [CH2]c1ccnnc1 | 310
- C-H: N[CH]c1ccnnc1 + hydrogen atom, [H] | 331
- C-C: [CH2]N + [c]1ccnnc1 | 397
- N-H: [NH]Cc1ccnnc1 + hydrogen atom, [H] | 419
- C-H: NCc1[c]nncc1 + hydrogen atom, [H] | 451
- C-H: NCc1c[c]nnc1 + hydrogen atom, [H] | 454
- C-H: NCc1[c]cnnc1 + hydrogen atom, [H] | 467

**CS(=O)(=O)c1cc(Br)cc(C(=O)O)n1**

- C-S: methyl radical, [CH3] + O=C(O)c1cc(Br)cc([S](=O)=O)n1 | 307
- C-S: C[S](=O)=O + O=C(O)c1cc(Br)c[c]n1 | 316
- C-Br: CS(=O)(=O)c1c[c]cc(C(=O)O)n1 + bromine atom, [Br] | 338
- C-C: CS(=O)(=O)c1cc(Br)c[c]n1 + O=[C]O | 423
- C-H: [CH2]S(=O)(=O)c1cc(Br)cc(C(=O)O)n1 + hydrogen atom, [H] | 439
- C-O: CS(=O)(=O)c1cc(Br)cc([C]=O)n1 + hydroxyl radical, [OH] | 468
- O-H: CS(=O)(=O)c1cc(Br)cc(C([O])=O)n1 + hydrogen atom, [H] | 470
- C-H: CS(=O)(=O)c1cc(Br)[c]c(C(=O)O)n1 + hydrogen atom, [H] | 492
- C-H: CS(=O)(=O)c1[c]c(Br)cc(C(=O)O)n1 + hydrogen atom, [H] | 493

**CS(=O)(=O)C(O)(O)CC(N)=O**

- C-S: C[S](=O)=O + NC(=O)C[C](O)O | 283
- C-S: methyl radical, [CH3] + NC(=O)CC(O)(O)[S](=O)=O | 286
- C-C: CS(=O)(=O)[C](O)O + [CH2]C(N)=O | 375
- C-C: [CH2]C(O)(O)S(C)(=O)=O + N[C]=O | 388
- C-H: CS(=O)(=O)C(O)(O)[CH]C(N)=O + hydrogen atom, [H] | 408
- C-O: CS(=O)(=O)[C](O)CC(N)=O + hydroxyl radical, [OH] | 412
- C-N: CS(=O)(=O)C(O)(O)C[C]=O + amino radical, [NH2] | 436
- C-H: [CH2]S(=O)(=O)C(O)(O)CC(N)=O + hydrogen atom, [H] | 439
- N-H: CS(=O)(=O)C(O)(O)CC([NH])=O + hydrogen atom, [H] | 484

**NC(=O)c1ccc(C(F)F)[nH]1**

- C-H: NC(=O)c1ccc([C](F)F)[nH]1 + hydrogen atom, [H] | 396
- N-H: NC(=O)C1=CC=C(C(F)F)[N]1 + hydrogen atom, [H] | 410
- C-N: amino radical, [NH2] + O=[C]c1ccc(C(F)F)[nH]1 | 419
- C-F: NC(=O)c1ccc([CH]F)[nH]1 + fluorine atom, [F] | 445
- C-C: N[C]=O + FC(F)c1cc[c][nH]1 | 466
- N-H: [NH]C(=O)c1ccc(C(F)F)[nH]1 + hydrogen atom, [H] | 466
- C-C: NC(=O)c1cc[c][nH]1 + F[CH]F | 472
- C-H: NC(=O)c1[c]cc(C(F)F)[nH]1 + hydrogen atom, [H] | 499
- C-H: NC(=O)c1c[c]c(C(F)F)[nH]1 + hydrogen atom, [H] | 501

**COc1cc(SC)ccn1**

- C-S: COc1cc([S])ccn1 + methyl radical, [CH3] | 301
- C-O: methyl radical, [CH3] + CSc1ccnc([O])c1 | 309
- C-S: COc1c[c]ccn1 + C[S] | 366
- C-H: [CH2]Sc1ccnc(OC)c1 + hydrogen atom, [H] | 397
- C-H: [CH2]Oc1cc(SC)ccn1 + hydrogen atom, [H] | 412
- C-O: methoxy radical, C[O] + CSc1c[c]ncc1 | 437
- C-H: COc1cc(SC)c[c]n1 + hydrogen atom, [H] | 453
- C-H: COc1[c]c(SC)ccn1 + hydrogen atom, [H] | 478
- C-H: COc1cc(SC)[c]cn1 + hydrogen atom, [H] | 480